Conformers (computed, isolated molecules, atoms numbered as in the SMILES, hydrogens last, machine-learned potential, ±0.4 kJ/mol):

O=C1C[C@@H](c2ccc(Cl)cc2)CO1

conformer  shape              energy above the lowest (kJ/mol)
1          C3-C4-C5-C6 -123°  0.00
2          C3-C4-C5-C6 75°    1.03
3          C3-C4-C5-C6 -27°   3.52

O=C1C[C@@H](c2ccncc2)CO1

conformer  shape              energy above the lowest (kJ/mol)
1          C3-C4-C5-C6 -123°  0.00
2          C3-C4-C5-C6 75°    0.74
3          C3-C4-C5-C6 152°   3.13

O=C1OC[C@@H](B(O)O)[C@@H]1O

conformer  shape                                                                                                         energy above the lowest (kJ/mol)
1          C4-C5-B6-O7 -20°; C5-B6-O7-H14 -179°; C5-B6-O8-H15 -1°; C5-C9-O10-H17 -145°; hydrogen bond O8-H···O10 2.29 Å  0.00
2          C4-C5-B6-O7 -23°; C5-B6-O7-H14 0°; C5-B6-O8-H15 0°; C5-C9-O10-H17 -147°; hydrogen bond O8-H···O10 2.21 Å      16.46
3          C4-C5-B6-O7 -17°; C5-B6-O7-H14 -179°; C5-B6-O8-H15 179°; C5-C9-O10-H17 -144°                                  25.22
4          C4-C5-B6-O7 -39°; C5-B6-O7-H14 -178°; C5-B6-O8-H15 178°; C5-C9-O10-H17 -171°                                  28.58